Calculated positions (Å) and forces (eV/Å, ±0.009), distorted molecules. Atoms in the order of the SMILES, hydrogens last

COC/C=C/C=N\P(C)C

Energy above the relaxed shape: 8.06 eV

atom x y z Fx Fy Fz
C1 3.56 1.25 1.82 -4.43 -1.69 2.63
O2 2.40 0.60 1.24 1.90 0.23 0.82
C3 2.77 -0.70 1.09 -5.39 -1.37 1.81
C4 1.65 -1.56 0.71 -7.59 1.69 -2.98
C5 0.29 -1.10 0.42 6.71 7.98 4.31
C6 -0.83 -1.55 -0.14 5.27 -7.57 1.53
N7 -1.84 -1.25 -0.62 -9.96 6.53 -2.47
P8 -2.49 0.56 -0.26 6.13 -1.10 -0.01
C9 -1.44 1.27 -1.72 -2.32 2.70 2.62
C10 -3.80 0.27 -1.17 -12.94 1.52 -0.31
H11 4.30 1.22 1.22 4.95 -0.16 -4.45
H12 3.30 2.20 2.00 -0.86 3.06 0.65
H13 3.89 0.78 2.72 -0.23 -0.54 0.89
H14 3.00 -1.34 1.90 0.85 0.44 3.22
H15 3.49 -1.06 0.55 4.79 -0.19 -4.29
H16 1.65 -2.55 0.35 1.31 -1.27 0.14
H17 0.05 0.18 0.63 1.23 -3.39 -0.27
H18 -0.79 -2.60 -0.24 1.00 -2.62 -0.30
H19 -0.44 1.11 -1.42 1.25 0.71 0.23
H20 -1.86 2.37 -1.76 1.57 -2.01 -0.25
H21 -1.60 0.75 -2.60 -0.66 -0.91 -1.51
H22 -4.82 -0.17 -0.56 2.95 0.28 -0.36
H23 -4.65 1.26 -1.22 2.80 -1.12 0.46
H24 -4.26 -0.03 -2.06 1.69 -1.19 -2.08

CO/C=C\S(C)(=O)=O

Energy above the relaxed shape: 2.49 eV

atom x y z Fx Fy Fz
C1 -0.11 2.21 1.09 -2.58 9.03 6.02
O2 0.07 1.10 0.57 1.26 -7.84 -4.71
C3 -0.83 0.08 0.69 -2.23 5.30 5.90
C4 -1.07 -0.97 -0.03 -0.85 -0.11 0.08
S5 -0.18 -1.24 -1.44 3.29 -2.20 -1.28
C6 1.52 -1.41 -0.78 -1.47 1.06 1.08
O7 -0.14 -0.09 -2.32 -0.78 -1.18 0.60
O8 -0.48 -2.62 -1.82 -0.57 1.67 -0.47
H9 0.74 2.87 1.13 0.94 -0.40 -0.59
H10 -0.89 3.00 0.72 0.58 -1.98 -0.12
H11 -0.32 2.20 2.25 -0.14 -0.45 -1.62
H12 -1.56 0.47 1.79 1.94 -1.85 -3.30
H13 -1.86 -1.59 0.31 -0.14 -0.60 -0.24
H14 1.56 -2.27 -0.11 -0.17 0.09 -0.07
H15 1.71 -0.46 -0.22 0.33 -0.72 -0.63
H16 2.13 -1.58 -1.63 0.59 0.17 -0.65

C=C/C=C/[N+](=O)[O-]

Energy above the relaxed shape: 2.27 eV

atom x y z Fx Fy Fz
C1 0.20 -0.36 2.35 1.30 -1.80 6.91
C2 -0.34 -0.07 1.25 -8.93 0.41 -0.98
C3 0.16 -0.05 0.00 6.63 -0.96 -1.16
C4 -0.44 0.30 -1.11 -0.85 0.45 -2.27
N5 0.42 0.38 -2.39 -9.40 0.74 1.14
O6 -0.37 0.62 -3.35 1.85 -0.13 0.00
O7 1.54 0.21 -2.36 6.01 -0.70 -0.57
H8 -0.41 -0.49 3.39 1.82 0.47 -2.91
H9 1.25 -0.60 2.30 0.44 0.06 0.63
H10 -1.56 -0.05 1.29 2.81 0.46 -0.12
H11 1.42 -0.37 0.03 -3.67 1.16 -0.77
H12 -1.55 0.50 -1.26 1.99 -0.17 0.10

N=C(Cc1ccc(Cl)cc1)OCC1CC1

Energy above the relaxed shape: 0.27 eV

atom x y z Fx Fy Fz
N1 0.78 -1.09 -0.32 -0.04 0.03 -0.01
C2 -0.09 -0.26 0.10 0.06 -0.04 0.01
C3 -0.79 0.85 -0.65 -0.02 -0.01 0.00
C4 -0.34 0.98 -2.08 0.01 -0.01 0.00
C5 -0.97 0.26 -3.09 0.02 0.01 -0.03
C6 -0.54 0.34 -4.41 -0.01 -0.01 0.02
C7 0.54 1.16 -4.71 -0.02 0.00 0.00
Cl8 1.09 1.27 -6.35 0.00 0.00 0.00
C9 1.19 1.89 -3.73 0.01 0.01 0.00
C10 0.74 1.79 -2.41 0.00 0.00 -0.02
O11 -0.53 -0.29 1.37 -0.02 0.00 0.06
C12 0.03 -1.33 2.20 0.11 -0.18 0.07
C13 -0.58 -1.21 3.55 0.04 -0.20 0.97
C14 0.20 -1.69 4.79 3.19 2.83 -4.88
C15 -0.03 -0.19 4.51 -0.35 -0.89 0.37
H16 0.98 -0.90 -1.30 0.00 0.00 0.02
H17 -1.86 0.66 -0.60 0.00 0.00 0.00
H18 -0.61 1.78 -0.10 0.00 0.01 0.01
H19 -1.81 -0.38 -2.85 0.00 -0.01 0.00
H20 -1.03 -0.22 -5.19 0.00 0.00 0.00
H21 2.03 2.52 -3.98 0.00 0.00 0.01
H22 1.25 2.36 -1.64 0.01 0.01 0.01
H23 -0.18 -2.29 1.73 0.01 0.01 -0.01
H24 1.11 -1.20 2.24 0.00 0.00 0.00
H25 -1.65 -1.39 3.60 -0.06 0.11 -0.08
H26 1.23 -2.02 4.53 -1.11 0.06 0.59
H27 -0.27 -2.15 5.54 -1.88 -1.70 2.87
H28 0.79 0.42 4.15 0.12 -0.15 0.11
H29 -0.71 0.30 5.17 -0.06 0.12 -0.09

CCCN(C)/C=C/CCl

Energy above the relaxed shape: 0.46 eV

atom x y z Fx Fy Fz
C1 0.32 -0.55 -2.23 -2.31 1.81 1.59
C2 1.60 -0.04 -1.67 0.90 1.05 0.74
C3 1.81 -0.33 -0.16 0.40 0.71 -0.38
N4 0.77 0.29 0.65 1.02 -0.31 0.38
C5 0.71 1.69 0.75 0.92 2.00 -2.80
C6 -0.32 -0.41 0.98 -2.86 -0.99 0.25
C7 -1.56 0.08 1.36 2.34 -1.11 -0.19
C8 -2.66 -0.84 1.68 -0.26 0.51 0.61
Cl9 -3.96 -0.74 0.42 -0.20 -0.10 -0.03
H10 -0.59 -0.09 -1.67 1.49 -0.52 -0.88
H11 0.17 -0.30 -3.26 0.12 -0.04 -0.63
H12 0.21 -1.57 -2.05 -0.06 -1.67 -0.12
H13 2.45 -0.46 -2.18 0.47 -0.39 -0.42
H14 1.70 1.05 -1.83 -0.16 -0.34 0.11
H15 2.82 0.07 0.15 -1.05 -0.36 -0.25
H16 1.80 -1.40 0.02 -0.02 -0.03 0.07
H17 0.09 2.16 -0.10 0.36 -0.66 1.16
H18 1.72 2.14 0.55 -0.74 -0.51 0.53
H19 0.33 2.03 1.68 -0.30 0.13 0.82
H20 -0.23 -1.50 0.86 0.08 0.43 0.09
H21 -1.66 1.13 1.47 -0.47 0.63 0.03
H22 -2.36 -1.87 1.74 0.14 -0.16 -0.11
H23 -3.17 -0.58 2.64 0.17 -0.09 -0.55

CS(=O)(=O)CO/C=C\C(F)(F)F

Energy above the relaxed shape: 0.42 eV

atom x y z Fx Fy Fz
C1 -1.72 1.63 -0.31 1.48 -1.46 1.92
S2 -0.07 1.95 -0.94 0.57 -1.36 2.54
O3 -0.19 2.85 -2.01 0.07 1.22 -1.34
O4 0.83 2.18 0.18 -1.02 -0.11 -1.17
C5 0.43 0.36 -1.65 -2.35 -0.84 -0.26
O6 0.36 -0.70 -0.70 -1.69 0.81 -1.94
C7 1.29 -0.75 0.20 2.16 -0.81 2.39
C8 1.19 -1.54 1.31 1.73 2.51 -2.11
C9 -0.02 -2.22 1.64 -1.57 -0.63 0.80
F10 -1.12 -1.40 1.74 0.58 -0.42 -0.40
F11 -0.33 -3.19 0.78 -0.40 0.01 -0.46
F12 0.10 -2.80 2.82 -0.06 -0.34 0.88
H13 -2.01 2.53 0.21 -0.13 0.20 -0.03
H14 -2.35 1.37 -1.11 -0.74 -0.06 -0.90
H15 -1.66 0.76 0.43 -0.01 1.30 -1.06
H16 -0.31 0.10 -2.47 1.01 0.35 0.98
H17 1.40 0.50 -2.05 0.95 0.12 -0.28
H18 2.20 -0.17 -0.02 -0.41 -0.33 0.29
H19 2.04 -1.57 1.97 -0.18 -0.15 0.16

COc1ccc(/C(C)=N\O)cc1

Energy above the relaxed shape: 2.91 eV

atom x y z Fx Fy Fz
C1 0.67 -3.75 -1.47 -1.41 2.23 -1.52
O2 1.12 -2.84 -0.45 6.12 -14.82 -1.21
C3 0.77 -1.75 -0.30 -2.69 11.40 4.94
C4 1.22 -0.96 0.85 2.16 -3.50 -1.21
C5 0.87 0.27 1.12 -1.80 1.60 -0.36
C6 -0.14 0.83 0.32 0.09 4.53 2.82
C7 -0.63 2.24 0.68 0.03 1.12 -1.02
C8 -0.73 2.68 2.11 0.04 -3.93 -1.26
N9 -0.90 3.22 -0.14 0.22 -1.86 0.19
O10 -0.76 2.81 -1.50 -0.88 2.66 -0.69
C11 -0.68 0.19 -0.68 -1.28 -3.69 -3.55
C12 -0.21 -1.21 -0.95 -5.88 4.70 -4.60
H13 1.18 -4.70 -1.47 0.50 -0.06 0.68
H14 0.88 -3.23 -2.47 -0.57 -0.91 1.30
H15 -0.45 -3.92 -1.35 1.30 0.24 -0.19
H16 2.00 -1.40 1.43 0.45 -0.54 0.42
H17 1.25 0.79 1.95 0.43 0.37 0.67
H18 -1.14 3.58 2.28 -1.55 3.66 -0.06
H19 -1.34 1.98 2.65 0.04 -0.48 0.41
H20 0.23 2.69 2.48 1.90 -0.11 1.21
H21 -1.08 3.67 -1.94 0.84 -2.08 0.78
H22 -1.46 0.67 -1.34 1.10 -0.91 0.98
H23 -0.74 -1.68 -1.83 0.86 0.38 1.29

C=C(/C=C\Cl)[Si](C)(C)C

Energy above the relaxed shape: 0.24 eV

atom x y z Fx Fy Fz
C1 2.06 -0.40 -0.74 0.01 0.00 -0.02
C2 1.04 -0.29 0.13 -0.02 0.07 0.06
C3 1.15 -0.82 1.50 0.01 -0.01 -0.02
C4 1.48 -2.06 1.88 0.00 -0.01 0.02
Cl5 1.87 -3.34 0.80 -0.01 0.00 0.00
Si6 -0.58 0.51 -0.36 -0.18 -0.62 -0.24
C7 -0.48 1.12 -2.12 -0.01 0.04 0.04
C8 -0.98 1.87 0.81 2.95 2.60 -0.67
C9 -1.95 -0.75 -0.17 0.05 -0.14 -0.15
H10 3.00 -0.86 -0.46 0.00 -0.02 0.00
H11 1.98 -0.03 -1.75 0.00 0.02 0.00
H12 0.89 -0.15 2.31 -0.01 0.01 0.01
H13 1.50 -2.36 2.92 0.00 0.01 -0.01
H14 0.31 1.86 -2.24 0.02 0.02 -0.02
H15 -0.30 0.30 -2.81 0.00 0.00 0.03
H16 -1.43 1.59 -2.41 0.00 0.00 0.00
H17 -1.87 2.41 0.59 -0.98 0.18 -0.08
H18 -0.91 1.63 1.84 -0.25 -0.41 0.90
H19 -0.14 2.72 0.69 -1.56 -1.71 0.15
H20 -2.01 -1.11 0.86 0.02 0.01 0.01
H21 -1.78 -1.61 -0.82 -0.04 -0.05 0.00
H22 -2.92 -0.31 -0.43 0.01 0.01 0.00